Computed electron affinities of radicals (isolated molecules, 298.15 K, machine-learned potential, ±0.5 kcal/mol):

radical: anion | electron affinity (kcal/mol)
[O]c1ccn(C(F)F)n1: [O-]c1ccn(C(F)F)n1 | 57.9